**Bond lengths and angles (computed, isolated molecules, atoms numbered as in the SMILES, hydrogens last)**

**FC(F)(F)O[C@H]1C[C@@H]1S**

bond: length (Å)
- F1-C2: 1.336
- C2-F3: 1.336
- C2-F4: 1.319
- C2-O5: 1.344
- O5-C6: 1.414
- C6-C7: 1.484
- C7-C8: 1.511
- C8-S9: 1.776
- C8-C6: 1.498

angle: value (degrees)
- F1-C2-F3: 106.6
- F1-C2-F4: 108.5
- F1-C2-O5: 112.3
- F3-C2-F4: 108.4
- F3-C2-O5: 112.7
- F4-C2-O5: 108.1
- C2-O5-C6: 114.6
- O5-C6-C7: 114.4
- O5-C6-C8: 117.6
- C7-C6-C8: 60.9
- C6-C7-C8: 60.0
- C7-C8-S9: 117.0
- C7-C8-C6: 59.1
- S9-C8-C6: 119.7

**C#Cc1ccnc(Cc2ccccc2)c1**

bond: length (Å)
- C1#C2: 1.206
- C2-C3: 1.430
- C3:C4: 1.396
- C4:C5: 1.386
- C5:N6: 1.337
- N6:C7: 1.338
- C7-C8: 1.506
- C8-C9: 1.511
- C9:C10: 1.392
- C10:C11: 1.392
- C11:C12: 1.389
- C12:C13: 1.392
- C13:C14: 1.389
- C7:C15: 1.393
- C15:C3: 1.393
- C14:C9: 1.396

angle: value (degrees)
- C1-C2-C3: 179.9
- C2-C3-C4: 121.1
- C2-C3-C15: 120.9
- C4-C3-C15: 118.1
- C3-C4-C5: 118.3
- C4-C5-N6: 124.0
- C5-N6-C7: 117.6
- N6-C7-C8: 116.6
- N6-C7-C15: 122.6
- C8-C7-C15: 120.7
- C7-C8-C9: 111.2
- C8-C9-C10: 120.9
- C8-C9-C14: 120.1
- C10-C9-C14: 118.9